Distorted molecules: calculated positions (bohr), relaxed positions (bohr), forces (hartree/bohr, ±0.00018) and work on the way back, half of force times distance (hartree); atoms in the order of the SMILES, hydrogens last

# N#Cc1ccc([C@H]2N[C@@H]2C(F)(F)F)cc1

N1: at (1.579, 8.905, -5.435); relaxed (1.635, 8.878, -5.472); force (0.0062, 0.0518, -0.0261); work (0.0000)
C2: at (1.415, 6.992, -4.487); relaxed (1.367, 6.955, -4.460); force (-0.0094, -0.0730, 0.0369); work (0.0021)
C3: at (1.062, 4.519, -3.240); relaxed (1.036, 4.576, -3.206); force (0.0026, 0.0311, -0.0057); work (0.0008)
C4: at (-0.678, 2.848, -4.204); relaxed (-0.670, 2.809, -4.166); force (0.0129, -0.0271, 0.0338); work (0.0012)
C5: at (-0.977, 0.530, -2.878); relaxed (-0.977, 0.512, -2.944); force (-0.0238, 0.0063, -0.0393); work (0.0012)
C6: at (0.361, -0.020, -0.743); relaxed (0.400, -0.043, -0.768); force (0.0104, -0.0074, 0.0114); work (0.0001)
C7: at (0.002, -2.496, 0.562); relaxed (-0.011, -2.492, 0.536); force (-0.0168, -0.0021, -0.0335); work (0.0005)
N8: at (1.804, -3.195, 2.458); relaxed (1.826, -3.220, 2.486); force (0.0132, 0.0039, 0.0082); work (0.0002)
C9: at (-0.736, -2.575, 3.235); relaxed (-0.734, -2.559, 3.245); force (0.0019, 0.0099, -0.0012); work (0.0001)
C10: at (-2.456, -4.563, 4.083); relaxed (-2.491, -4.580, 4.149); force (-0.0116, -0.0043, 0.0411); work (0.0016)
F11: at (-2.076, -5.105, 6.571); relaxed (-2.127, -5.086, 6.595); force (0.0022, 0.0057, -0.0049); work (-0.0001)
F12: at (-4.870, -3.830, 3.941); relaxed (-4.899, -3.882, 3.873); force (0.0009, -0.0024, -0.0085); work (0.0003)
F13: at (-2.139, -6.723, 2.914); relaxed (-2.169, -6.747, 2.880); force (-0.0024, -0.0136, -0.0181); work (0.0005)
C14: at (2.104, 1.746, 0.192); relaxed (2.110, 1.725, 0.174); force (-0.0043, -0.0183, 0.0105); work (0.0001)
C15: at (2.390, 3.996, -0.999); relaxed (2.431, 4.028, -1.034); force (-0.0050, 0.0100, -0.0234); work (0.0005)
H16: at (-1.722, 3.261, -5.836); relaxed (-1.731, 3.242, -5.854); force (-0.0118, 0.0034, -0.0192); work (0.0002)
H17: at (-2.313, -0.836, -3.735); relaxed (-2.297, -0.860, -3.689); force (0.0096, 0.0072, 0.0114); work (0.0003)
H18: at (-0.805, -4.021, -0.646); relaxed (-0.780, -3.992, -0.624); force (0.0080, 0.0135, 0.0104); work (0.0004)
H19: at (2.036, -5.065, 2.444); relaxed (2.046, -5.125, 2.484); force (0.0046, -0.0142, 0.0014); work (0.0005)
H20: at (-0.940, -0.845, 4.260); relaxed (-0.924, -0.805, 4.277); force (-0.0009, 0.0068, 0.0042); work (0.0002)
H21: at (3.220, 1.246, 1.830); relaxed (3.206, 1.263, 1.834); force (-0.0010, 0.0018, 0.0005); work (0.0000)
H22: at (3.650, 5.405, -0.372); relaxed (3.758, 5.401, -0.316); force (0.0142, 0.0107, 0.0100); work (0.0010)

Sum of the work: 0.0117 hartree. Energy above the relaxed shape: 0.0117 hartree

# C#CCC(=O)/C=C\[C@H](O)F

C1: at (1.596, -2.787, -6.345); relaxed (1.596, -2.689, -6.194); force (-0.0425, -0.0237, 0.1230); work (0.0081)
C2: at (0.829, -3.219, -4.144); relaxed (0.894, -3.114, -4.072); force (0.0225, 0.0219, -0.0664); work (-0.0005)
C3: at (-0.046, -3.506, -1.513); relaxed (0.081, -3.576, -1.476); force (0.0330, -0.0532, 0.0183); work (0.0043)
C4: at (0.598, -1.332, 0.245); relaxed (0.572, -1.318, 0.239); force (0.0322, -0.0140, 0.0740); work (-0.0007)
O5: at (1.872, -1.746, 2.312); relaxed (1.777, -1.598, 2.174); force (-0.0487, 0.0212, -0.0834); work (0.0096)
C6: at (-0.513, 1.111, -0.501); relaxed (-0.499, 1.128, -0.590); force (0.0191, -0.0530, -0.0521); work (0.0020)
C7: at (-1.236, 2.977, 0.855); relaxed (-1.135, 3.055, 0.922); force (0.0099, 0.0541, 0.0888); work (0.0056)
C8: at (-1.006, 3.251, 3.827); relaxed (-0.963, 3.177, 3.774); force (0.0314, -0.0532, -0.0187); work (0.0031)
O9: at (1.448, 2.859, 4.906); relaxed (1.389, 2.808, 4.751); force (-0.0344, -0.0218, -0.0450); work (0.0051)
F10: at (-2.621, 1.284, 4.673); relaxed (-2.653, 1.387, 4.721); force (0.0057, 0.0211, 0.0046); work (0.0011)
H11: at (2.165, -2.372, -8.119); relaxed (2.222, -2.344, -8.070); force (0.0148, 0.0079, -0.0441); work (-0.0005)
H12: at (1.054, -5.296, -0.594); relaxed (1.060, -5.194, -0.674); force (-0.0312, 0.0401, -0.0226); work (0.0029)
H13: at (-2.114, -3.861, -1.469); relaxed (-1.948, -3.961, -1.446); force (0.0123, 0.0022, 0.0015); work (0.0009)
H14: at (-0.853, 1.222, -2.539); relaxed (-0.845, 1.299, -2.598); force (0.0026, -0.0004, 0.0055); work (-0.0002)
H15: at (-1.834, 4.693, 0.047); relaxed (-1.935, 4.717, 0.036); force (-0.0133, 0.0140, -0.0153); work (0.0009)
H16: at (-1.616, 5.056, 4.421); relaxed (-1.626, 5.002, 4.444); force (-0.0130, 0.0141, 0.0104); work (-0.0002)
H17: at (1.955, 1.241, 4.006); relaxed (2.011, 1.223, 4.058); force (-0.0004, 0.0225, 0.0213); work (0.0003)

Sum of the work: 0.0418 hartree. Energy above the relaxed shape: 0.0437 hartree

# COCCO[SiH2]C(=O)O

C1: at (-1.389, 3.698, 1.709); relaxed (-1.123, 3.666, 1.570); force (0.1977, -0.0421, -0.0329); work (0.0293)
O2: at (-0.918, 1.769, -0.028); relaxed (-0.899, 1.591, -0.096); force (-0.0252, -0.0482, 0.0016); work (0.0040)
C3: at (0.593, 2.069, -2.133); relaxed (0.668, 2.075, -2.199); force (0.0295, 0.0007, -0.0191); work (0.0017)
C4: at (1.214, -0.697, -3.248); relaxed (1.254, -0.468, -3.332); force (-0.0857, 0.1567, -0.1433); work (0.0222)
O5: at (2.417, -1.927, -1.748); relaxed (2.591, -2.015, -1.608); force (0.1148, -0.1370, 0.1880); work (0.0292)
Si6: at (2.043, -2.525, 1.486); relaxed (1.988, -2.417, 1.391); force (-0.0217, 0.0490, -0.0500); work (0.0056)
C7: at (-1.458, -3.443, 1.915); relaxed (-1.467, -3.163, 2.096); force (-0.0153, 0.0518, 0.0935); work (0.0158)
O8: at (-2.442, -2.738, 4.035); relaxed (-2.477, -2.715, 4.096); force (0.0348, -0.0308, -0.0694); work (-0.0031)
O9: at (-2.914, -4.258, 0.098); relaxed (-2.732, -4.274, 0.169); force (0.2009, -0.0011, -0.0949); work (0.0149)
H10: at (-2.164, 3.016, 3.226); relaxed (-2.264, 3.037, 3.156); force (-0.0457, -0.0359, 0.0837); work (-0.0010)
H11: at (-2.080, 5.080, 0.840); relaxed (-2.046, 5.259, 0.636); force (-0.0760, 0.1181, -0.0632); work (0.0157)
H12: at (0.831, 4.473, 2.052); relaxed (0.733, 4.260, 2.255); force (-0.0549, -0.0129, 0.0108); work (0.0052)
H13: at (-0.288, 3.247, -3.612); relaxed (-0.290, 3.290, -3.573); force (0.0027, -0.0004, 0.0055); work (0.0001)
H14: at (2.523, 2.894, -1.569); relaxed (2.415, 3.007, -1.587); force (-0.0238, -0.0056, -0.0065); work (0.0010)
H15: at (-0.602, -1.566, -3.801); relaxed (-0.506, -1.403, -3.862); force (0.0022, 0.0041, -0.0080); work (0.0007)
H16: at (2.513, -0.199, -5.073); relaxed (2.427, -0.249, -5.009); force (-0.0345, -0.0124, 0.0306); work (0.0028)
H17: at (3.768, -4.411, 2.131); relaxed (3.478, -4.654, 2.114); force (0.0169, -0.0259, 0.0038); work (0.0007)
H18: at (2.711, -0.180, 3.022); relaxed (2.695, -0.279, 3.019); force (-0.0086, -0.0164, -0.0085); work (0.0009)
H19: at (-4.367, -4.346, 0.671); relaxed (-4.441, -4.549, 0.766); force (-0.2083, -0.0118, 0.0784); work (0.0126)

Sum of the work: 0.1583 hartree. Energy above the relaxed shape: 0.1481 hartree